Computed geometry (isolated molecules, Å, at the energy minimum):

39
C15H19ClFNOS
C -2.2722 -3.2878 3.1829
C -1.0722 -1.1148 1.9425
C 2.0085 -0.5517 -1.3438
Cl -3.4380 -4.1743 0.9151
C 0.2621 0.9666 1.7050
H -0.2985 3.5160 1.8843
C -0.8877 -1.3246 3.3101
H -1.6749 2.6499 -0.0105
N -0.4934 -0.0562 1.2255
C -1.8638 -1.9987 1.2055
H 1.1535 1.0839 -4.2689
H 2.2121 1.6693 -2.9794
H 2.6554 0.2267 -3.8854
H 2.4256 0.3048 -0.8158
H 1.3237 -1.8938 -3.6469
H -0.9485 3.9525 -0.9771
C 0.8008 1.9608 0.6887
H -0.2817 -0.6411 3.8788
H -0.6396 -0.0674 0.2209
H -0.1938 -1.0448 -3.9635
C 0.5086 -1.3368 -3.1829
C -2.4628 -3.0846 1.8232
C 0.1709 3.3624 0.9173
C 1.8135 0.7762 -3.4596
H 2.8399 -1.1196 -1.7657
H -0.0037 -1.9971 -2.4837
H 1.0618 2.5699 -1.3563
S -0.4002 0.7548 -1.8072
H 1.4924 -1.1846 -0.6227
H -1.3653 -2.6018 4.9762
H 0.8937 4.1541 0.7332
C -0.7387 3.1239 -0.3064
F -2.8470 -4.3344 3.7837
H -2.0204 -1.8425 0.1465
C 1.0771 -0.1153 -2.4672
C 0.2791 2.0726 -0.7833
H 1.8847 1.9152 0.7847
O 0.5333 1.1292 2.8824
C -1.4940 -2.4170 3.9200
SMILES: CC(C)(C)S[C@H]1CC[C@H]1C(=O)Nc1ccc(F)c(Cl)c1

39
C15H19ClFNOS
F -0.4399 -6.1721 1.7130
Cl -0.4706 -5.3064 -1.0899
H -1.6640 3.4737 2.4950
S -0.5828 1.4947 -1.4743
H 1.5466 3.2571 -2.4334
H -1.1650 -0.4651 0.0642
H 0.3834 1.8304 -4.1444
C 1.0698 1.1583 -2.1999
C -1.2999 1.6190 1.2690
H 2.6581 -0.2847 -2.0422
C -0.8778 2.8847 2.0332
H 0.1052 0.1104 -3.8379
H 1.8295 -0.0008 -0.5150
H -1.0694 -2.0570 3.4154
N -1.1675 -0.7505 1.0355
H 1.7367 0.6910 -4.1878
H -0.1230 2.6420 2.7782
C -0.9918 -2.1208 1.2727
C 1.6820 -0.0975 -1.5904
H 2.9431 2.1692 -2.4979
H -0.7381 -4.5160 3.6601
O -1.1443 0.1363 3.1505
C -0.6607 -4.3031 0.2952
C -0.6222 -4.8562 1.5674
C -0.9567 -2.6855 2.5490
H -0.9712 3.9868 0.1354
H 0.6894 3.9495 0.7718
C -0.8467 -2.9379 0.1501
H 0.7275 1.4740 0.5218
C -0.7707 -4.0564 2.6835
H 2.1873 2.5415 -0.9495
H -2.2901 1.7419 0.8237
C -0.2540 3.4114 0.7185
C 0.8006 0.9357 -3.6845
C 1.9876 2.3584 -2.0050
C -1.2048 0.2742 1.9439
C -0.2072 1.9503 0.2229
H 1.0495 -0.9657 -1.7728
H -0.8778 -2.5149 -0.8449
SMILES: CC(C)(C)S[C@H]1CC[C@@H]1C(=O)Nc1ccc(F)c(Cl)c1